**Calculated tautomers (gas phase, 298.15 K, ±1.5 kJ/mol)**

tautomer A	tautomer B	ΔH (A to B) (kJ/mol)	ΔG (A to B) (kJ/mol)	B at equilibrium (%)
Cc1cc(N)no1	Cc1cc(=N)[nH]o1	78.3	79.4	<1
CC(=S)CC(=O)O	C=C(S)C=C(O)O	92.7	94.7	<1
CC(=S)CC(=O)O	CC(S)=CC(=O)O	-22.2	-19.3	>99
CC(=S)CC(=O)O	C=C(S)CC(=O)O	7.7	9.5	2
C#CCC(=S)OCO	C#CC=C(S)OCO	36.0	34.2	<1
CCc1cc(S)nnn1	CCc1cc(=S)nn[nH]1	27.1	27.0	<1
CCc1cc(S)nnn1	CCc1cc(=S)[nH]nn1	-16.2	-14.5	>99
CCc1cc(S)nnn1	CCC1=NN=NC(=S)C1	100.1	100.5	<1
CCCC(=O)CC(C)C	CCC=C(O)CC(C)C	45.6	44.6	<1
CCCC(=O)CC(C)C	CCCC(O)=CC(C)C	47.2	46.3	<1
CC(=O)C(O)C(C)O	C=C(O)C(O)C(C)O	50.8	53.5	<1
CC(=O)C(O)C(C)O	CC(O)=C(O)C(C)O	47.3	45.9	<1
CC(=O)C(O)C(C)O	CC(O)C(=O)C(C)O	11.1	12.7	<1